Bonds broken and formed (calculated, gas phase, 298.15 K, bond dissociation enthalpies in kJ/mol, ±2 kJ/mol)

OCCCCCCF + C → CC(O)CCCCCF + [H][H]; broken C-H in OCCCCCCF 398, C-H in C 438; formed C-C in CC(O)CCCCCF 364, H-H in [H][H] 435; ΔH 836 - 799 = 37 kJ/mol